A relaxed molecule, computed positions (Å). Atoms in no particular order

atom x y z
H1 -0.227 2.577 1.657
O2 -1.493 0.975 1.796
C3 -0.049 2.175 -1.715
H4 1.028 -2.332 -2.147
C5 -0.269 -1.341 -0.727
H6 -0.878 -2.224 -0.537
H7 1.652 -2.319 -0.501
C8 -0.160 1.498 1.739
C9 -1.554 -0.213 1.143
H10 1.572 0.755 0.656
C11 0.494 0.829 0.524
H12 1.703 -0.852 -1.482
C13 -0.191 -0.547 0.563
H14 0.364 1.226 2.656
C15 1.108 -1.733 -1.243
H16 -0.797 -0.749 -1.475
C17 0.207 1.564 -0.708
H18 0.320 -1.145 1.326
H19 -0.271 2.712 -2.603
O20 -2.559 -0.857 1.077

Bonds of each atom but hydrogen, with their lengths:
O2: C8 1.433, C9 1.357
C3: C17 1.205, H19 1.061
C5: H6 1.089, C13 1.517, C15 1.522, H16 1.090
C8: H1 1.084, O2 1.433, C11 1.533, H14 1.091
C9: O2 1.357, C13 1.518, O20 1.195
C11: C8 1.533, H10 1.089, C13 1.538, C17 1.463
C13: C5 1.517, C9 1.518, C11 1.538, H18 1.096
C15: H4 1.087, C5 1.522, H7 1.091, H12 1.090
C17: C3 1.205, C11 1.463
O20: C9 1.195

Double bond: C9=O20
Triple bond: C3#C17

SMILES: C#C[C@H]1COC(=O)[C@H]1CC

Atoms in the order of the SMILES: C3, C17, C11, C8, O2, C9, O20, C13, C5, C15